Proton affinities (computed, isolated molecules, 298.15 K, ±2 kJ/mol):

C[Si](C)(C)C1NC(=O)C1[N+](=O)[O-]

ion formed	atom	proton affinity (kJ/mol)
C[Si](C)(C)C1NC(=[OH+])C1[N+](=O)[O-]	O	850

C[Si](C)(C)C1(C#N)NC(S(C)(=O)=O)CO1

ion formed	atom	proton affinity (kJ/mol)
C[Si](C)(C)C1(C#N)[NH2+]C(S(C)(=O)=O)CO1	N	866
C[Si](C)(C)C1(C#[NH+])NC(S(C)(=O)=O)CO1	N	839
C[Si](C)(C)C1(C#N)NC(S(C)(=O)=[OH+])CO1	O	829
C[Si](C)(C)C1(C#N)NC(S(C)(=O)=O)C[OH+]1	O	792